## Calculated bond lengths and angles of CCCCCBr (gas phase, atoms numbered as in the SMILES, hydrogens last)

bond: length (Å)
C1-C2: 1.521
C2-C3: 1.522
C3-C4: 1.521
C4-C5: 1.513
C5-Br6: 1.952

angle: value (degrees)
C1-C2-C3: 112.3
C2-C3-C4: 112.6
C3-C4-C5: 114.0
C4-C5-Br6: 111.9